# Bond dissociation enthalpies, calculated (isolated molecules, 298.15 K, from a machine-learned potential, ±0.6 kcal/mol)

## C#CCc1cc(=O)c2ccccc2o1

| bond | radicals formed | bond dissociation enthalpy (kcal/mol) |
| --- | --- | --- |
| C-H | C#C[CH]c1cc(=O)c2ccccc2o1 + hydrogen atom, [H] | 81.0 |
| C-C | C#C[CH2] + O=c1c[c]oc2ccccc12 | 93.6 |
| C-C | [C]#C + [CH2]c1cc(=O)c2ccccc2o1 | 112.0 |
| C-H | C#CCc1cc(=O)c2cc[c]cc2o1 + hydrogen atom, [H] | 113.1 |
| C-H | C#CCc1cc(=O)c2c[c]ccc2o1 + hydrogen atom, [H] | 113.6 |
| C-H | C#CCc1cc(=O)c2ccc[c]c2o1 + hydrogen atom, [H] | 115.1 |
| C-H | C#CCc1cc(=O)c2[c]cccc2o1 + hydrogen atom, [H] | 115.4 |
| C-H | C#CCc1[c]c(=O)c2ccccc2o1 + hydrogen atom, [H] | 117.5 |
| C-H | [C]#CCc1cc(=O)c2ccccc2o1 + hydrogen atom, [H] | 133.9 |

## C#Cc1cc(=O)c2ccccc2o1

| bond | radicals formed | bond dissociation enthalpy (kcal/mol) |
| --- | --- | --- |
| C-H | C#Cc1cc(=O)c2cc[c]cc2o1 + hydrogen atom, [H] | 113.1 |
| C-H | C#Cc1cc(=O)c2c[c]ccc2o1 + hydrogen atom, [H] | 113.6 |
| C-H | C#Cc1cc(=O)c2ccc[c]c2o1 + hydrogen atom, [H] | 115.3 |
| C-H | C#Cc1cc(=O)c2[c]cccc2o1 + hydrogen atom, [H] | 115.4 |
| C-H | C#Cc1[c]c(=O)c2ccccc2o1 + hydrogen atom, [H] | 117.3 |
| C-H | [C]#Cc1cc(=O)c2ccccc2o1 + hydrogen atom, [H] | 132.4 |
| C-C | [C]#C + O=c1c[c]oc2ccccc12 | 137.4 |

## C=C(C)c1cc(=O)c2ccccc2o1

| bond | radicals formed | bond dissociation enthalpy (kcal/mol) |
| --- | --- | --- |
| C-H | [CH2]C(=C)c1cc(=O)c2ccccc2o1 + hydrogen atom, [H] | 90.6 |
| C-C | C=[C]c1cc(=O)c2ccccc2o1 + methyl radical, [CH3] | 97.5 |
| C-H | [CH]=C(C)c1cc(=O)c2ccccc2o1 + hydrogen atom, [H] | 113.0 |
| C-H | C=C(C)c1cc(=O)c2cc[c]cc2o1 + hydrogen atom, [H] | 113.0 |
| C-H | C=C(C)c1cc(=O)c2c[c]ccc2o1 + hydrogen atom, [H] | 113.6 |
| C-H | C=C(C)c1cc(=O)c2ccc[c]c2o1 + hydrogen atom, [H] | 115.0 |
| C-H | C=C(C)c1cc(=O)c2[c]cccc2o1 + hydrogen atom, [H] | 115.3 |
| C-H | C=C(C)c1[c]c(=O)c2ccccc2o1 + hydrogen atom, [H] | 116.0 |
| C-C | C=[C]C + O=c1c[c]oc2ccccc12 | 116.4 |

## CCc1cc(=O)c2ccccc2o1

| bond | radicals formed | bond dissociation enthalpy (kcal/mol) |
| --- | --- | --- |
| C-C | methyl radical, [CH3] + [CH2]c1cc(=O)c2ccccc2o1 | 78.5 |
| C-H | C[CH]c1cc(=O)c2ccccc2o1 + hydrogen atom, [H] | 87.2 |
| C-H | [CH2]Cc1cc(=O)c2ccccc2o1 + hydrogen atom, [H] | 102.3 |
| C-C | ethyl radical, [CH2]C + O=c1c[c]oc2ccccc12 | 105.8 |
| C-H | CCc1cc(=O)c2cc[c]cc2o1 + hydrogen atom, [H] | 113.0 |
| C-H | CCc1cc(=O)c2c[c]ccc2o1 + hydrogen atom, [H] | 113.5 |
| C-H | CCc1cc(=O)c2ccc[c]c2o1 + hydrogen atom, [H] | 115.0 |
| C-H | CCc1cc(=O)c2[c]cccc2o1 + hydrogen atom, [H] | 115.3 |
| C-H | CCc1[c]c(=O)c2ccccc2o1 + hydrogen atom, [H] | 116.2 |

## CN(C)c1cc(=O)c2ccccc2o1

| bond | radicals formed | bond dissociation enthalpy (kcal/mol) |
| --- | --- | --- |
| C-N | methyl radical, [CH3] + C[N]c1cc(=O)c2ccccc2o1 | 71.0 |
| C-H | [CH2]N(C)c1cc(=O)c2ccccc2o1 + hydrogen atom, [H] | 91.5 |
| C-N | C[N]C + O=c1c[c]oc2ccccc12 | 102.3 |
| C-H | CN(C)c1cc(=O)c2cc[c]cc2o1 + hydrogen atom, [H] | 113.0 |
| C-H | CN(C)c1cc(=O)c2c[c]ccc2o1 + hydrogen atom, [H] | 113.4 |
| C-H | CN(C)c1cc(=O)c2ccc[c]c2o1 + hydrogen atom, [H] | 114.8 |
| C-H | CN(C)c1cc(=O)c2[c]cccc2o1 + hydrogen atom, [H] | 115.4 |
| C-H | CN(C)c1[c]c(=O)c2ccccc2o1 + hydrogen atom, [H] | 115.9 |

## COCc1cc(=O)c2ccccc2o1

| bond | radicals formed | bond dissociation enthalpy (kcal/mol) |
| --- | --- | --- |
| C-O | methoxy radical, C[O] + [CH2]c1cc(=O)c2ccccc2o1 | 72.0 |
| C-H | CO[CH]c1cc(=O)c2ccccc2o1 + hydrogen atom, [H] | 83.2 |
| C-O | methyl radical, [CH3] + [O]Cc1cc(=O)c2ccccc2o1 | 84.3 |
| C-H | [CH2]OCc1cc(=O)c2ccccc2o1 + hydrogen atom, [H] | 97.1 |
| C-C | [CH2]OC + O=c1c[c]oc2ccccc12 | 100.8 |
| C-H | COCc1cc(=O)c2cc[c]cc2o1 + hydrogen atom, [H] | 113.0 |
| C-H | COCc1cc(=O)c2c[c]ccc2o1 + hydrogen atom, [H] | 113.5 |
| C-H | COCc1cc(=O)c2ccc[c]c2o1 + hydrogen atom, [H] | 115.1 |
| C-H | COCc1cc(=O)c2[c]cccc2o1 + hydrogen atom, [H] | 115.4 |
| C-H | COCc1[c]c(=O)c2ccccc2o1 + hydrogen atom, [H] | 116.9 |

## CP(C)c1cc(=O)c2ccccc2o1

| bond | radicals formed | bond dissociation enthalpy (kcal/mol) |
| --- | --- | --- |
| C-P | methyl radical, [CH3] + C[P]c1cc(=O)c2ccccc2o1 | 71.1 |
| C-P | C[P]C + O=c1c[c]oc2ccccc12 | 86.4 |
| C-H | [CH2]P(C)c1cc(=O)c2ccccc2o1 + hydrogen atom, [H] | 98.9 |
| C-H | CP(C)c1cc(=O)c2cc[c]cc2o1 + hydrogen atom, [H] | 113.0 |
| C-H | CP(C)c1cc(=O)c2c[c]ccc2o1 + hydrogen atom, [H] | 113.5 |
| C-H | CP(C)c1cc(=O)c2ccc[c]c2o1 + hydrogen atom, [H] | 115.0 |
| C-H | CP(C)c1cc(=O)c2[c]cccc2o1 + hydrogen atom, [H] | 115.3 |
| C-H | CP(C)c1[c]c(=O)c2ccccc2o1 + hydrogen atom, [H] | 116.3 |

## CS(=O)c1cc(=O)c2ccccc2o1

| bond | radicals formed | bond dissociation enthalpy (kcal/mol) |
| --- | --- | --- |
| C-S | methyl radical, [CH3] + O=[S]c1cc(=O)c2ccccc2o1 | 52.9 |
| C-S | C[S]=O + O=c1c[c]oc2ccccc12 | 63.0 |
| C-H | [CH2]S(=O)c1cc(=O)c2ccccc2o1 + hydrogen atom, [H] | 102.7 |
| C-H | CS(=O)c1cc(=O)c2cc[c]cc2o1 + hydrogen atom, [H] | 113.3 |
| C-H | CS(=O)c1cc(=O)c2c[c]ccc2o1 + hydrogen atom, [H] | 113.7 |
| C-H | CS(=O)c1cc(=O)c2ccc[c]c2o1 + hydrogen atom, [H] | 115.2 |
| C-H | CS(=O)c1cc(=O)c2[c]cccc2o1 + hydrogen atom, [H] | 115.6 |
| C-H | CS(=O)c1[c]c(=O)c2ccccc2o1 + hydrogen atom, [H] | 119.1 |